Computed electron affinities of radicals (isolated molecules, 298.15 K, ±0.5 kcal/mol):

radical	anion	electron affinity (kcal/mol)
C[C](O)C(=O)CC=O	C[C-](O)C(=O)CC=O	39.4
CC(O)C(=O)[CH]C=O	CC(O)C(=O)[CH-]C=O	74.6
[NH]NC(=S)NCF	[NH-]NC(=S)NCF	39.3
N[N]C(=S)NCF	N[N-]C(=S)NCF	54.3
NNC(=S)[N]CF	NNC(=S)[N-]CF	77.4
CC[N]C(=O)c1cccc(C(=O)OC)c1	CC[N-]C(=O)c1cccc(C(=O)OC)c1	71.1
[CH2]S(=O)(=O)c1cc(C(F)(F)F)on1	[CH2-]S(=O)(=O)c1cc(C(F)(F)F)on1	69.2